## Conformers of C[C@@H]([C@@H]1OCS[C@H]1OC(F)(F)F)N1CCOC1 (calculated, gas phase, atoms numbered as in the SMILES, hydrogens last, ±0.1 kcal/mol)

conformer: shape | ΔE (kcal/mol)
1: C1-C2-C3-O4 -163°; S6-C7-O8-C9 -91°; C7-O8-C9-F10 -65°; C1-C2-N13-C14 171° | 0.00
2: C1-C2-C3-O4 -62°; S6-C7-O8-C9 -89°; C7-O8-C9-F10 56°; C1-C2-N13-C14 67° | 0.15
3: C1-C2-C3-O4 -52°; S6-C7-O8-C9 -143°; C7-O8-C9-F10 63°; C1-C2-N13-C14 70° | 1.03
4: C1-C2-C3-O4 51°; S6-C7-O8-C9 -147°; C7-O8-C9-F10 -59°; C1-C2-N13-C14 -72° | 1.73
5: C1-C2-C3-O4 -53°; S6-C7-O8-C9 -142°; C7-O8-C9-F10 61°; C1-C2-N13-C14 -45° | 1.92